**Conformers (computed, gas phase, atoms numbered as in the SMILES, hydrogens last, ±0.4 kJ/mol)**

**CC(=O)/C=C/C=C\C=C\CC(C)=O**

| conformer | shape | energy above the lowest (kJ/mol) |
| --- | --- | --- |
| 1 | C1-C2-C4-C5 179°; C4-C5-C6-C7 -180°; C6-C7-C8-C9 -180°; C8-C9-C10-C11 129°; C9-C10-C11-C12 -168° | 0.00 |
| 2 | C1-C2-C4-C5 -178°; C4-C5-C6-C7 -180°; C6-C7-C8-C9 -179°; C8-C9-C10-C11 -112°; C9-C10-C11-C12 88° | 0.20 |
| 3 | C1-C2-C4-C5 1°; C4-C5-C6-C7 -180°; C6-C7-C8-C9 180°; C8-C9-C10-C11 128°; C9-C10-C11-C12 -169° | 0.49 |
| 4 | C1-C2-C4-C5 -1°; C4-C5-C6-C7 179°; C6-C7-C8-C9 180°; C8-C9-C10-C11 104°; C9-C10-C11-C12 70° | 3.23 |

**C1CC[C@]23CSCO[C@H]2COC[C@@H]3C1**

| conformer | shape | energy above the lowest (kJ/mol) |
| --- | --- | --- |
| 1 | differs in other angles | 0.00 |
| 2 | differs in other angles | 14.94 |
| 3 | differs in other angles | 22.22 |
| 4 | differs in other angles | 23.66 |
| 5 | differs in other angles | 29.25 |